Calculated bond strengths (isolated molecules, 298.15 K, some bonds left out, machine-learned potential, ±0.5 kcal/mol):

**CC(=O)Oc1ccc(C#N)[nH]1**

{"bond": "C-C", "radicals_formed": "CC(=O)Oc1cc[c][nH]1 + [C]#N", "bond_dissociation_enthalpy_kcal_per_mol": 141.8}
{"bond": "C-H", "radicals_formed": "CC(=O)Oc1[c]cc(C#N)[nH]1 + [H]", "bond_dissociation_enthalpy_kcal_per_mol": 121.5}
{"bond": "C-H", "radicals_formed": "CC(=O)Oc1c[c]c(C#N)[nH]1 + [H]", "bond_dissociation_enthalpy_kcal_per_mol": 120.7}
{"bond": "C-O", "radicals_formed": "CC([O])=O + N#Cc1cc[c][nH]1", "bond_dissociation_enthalpy_kcal_per_mol": 106.6}
{"bond": "C-H", "radicals_formed": "[CH2]C(=O)Oc1ccc(C#N)[nH]1 + [H]", "bond_dissociation_enthalpy_kcal_per_mol": 98.1}
{"bond": "C-C", "radicals_formed": "[CH3] + N#Cc1ccc(O[C]=O)[nH]1", "bond_dissociation_enthalpy_kcal_per_mol": 97.0}
{"bond": "N-H", "radicals_formed": "CC(=O)OC1=CC=C(C#N)[N]1 + [H]", "bond_dissociation_enthalpy_kcal_per_mol": 90.1}
{"bond": "C-O", "radicals_formed": "C[C]=O + N#Cc1ccc([O])[nH]1", "bond_dissociation_enthalpy_kcal_per_mol": 60.7}

**CCN(C=O)CC=O**

{"bond": "C-H", "radicals_formed": "[CH2]CN(C=O)CC=O + [H]", "bond_dissociation_enthalpy_kcal_per_mol": 101.6}
{"bond": "C-H", "radicals_formed": "CCN([C]=O)CC=O + [H]", "bond_dissociation_enthalpy_kcal_per_mol": 95.1}
{"bond": "C-H", "radicals_formed": "C[CH]N(C=O)CC=O + [H]", "bond_dissociation_enthalpy_kcal_per_mol": 94.0}
{"bond": "C-N", "radicals_formed": "[CH2]C + O=CC[N]C=O", "bond_dissociation_enthalpy_kcal_per_mol": 93.8}
{"bond": "C-N", "radicals_formed": "CC[N]CC=O + [CH]=O", "bond_dissociation_enthalpy_kcal_per_mol": 93.4}
{"bond": "C-H", "radicals_formed": "CCN(C=O)C[C]=O + [H]", "bond_dissociation_enthalpy_kcal_per_mol": 89.4}
{"bond": "C-N", "radicals_formed": "CC[N]C=O + [CH2]C=O", "bond_dissociation_enthalpy_kcal_per_mol": 85.5}
{"bond": "C-C", "radicals_formed": "[CH3] + [CH2]N(C=O)CC=O", "bond_dissociation_enthalpy_kcal_per_mol": 84.2}
{"bond": "C-H", "radicals_formed": "CCN([CH]C=O)C=O + [H]", "bond_dissociation_enthalpy_kcal_per_mol": 81.0}
{"bond": "C-C", "radicals_formed": "[CH2]N(C=O)CC + [CH]=O", "bond_dissociation_enthalpy_kcal_per_mol": 75.2}

**O=[N+]([O-])NC(=S)NC1CO1**

{"bond": "C-H", "radicals_formed": "O=[N+]([O-])NC(=S)NC1[CH]O1 + [H]", "bond_dissociation_enthalpy_kcal_per_mol": 102.9}
{"bond": "C-H", "radicals_formed": "O=[N+]([O-])NC(=S)N[C]1CO1 + [H]", "bond_dissociation_enthalpy_kcal_per_mol": 102.5}
{"bond": "N-H", "radicals_formed": "O=[N+]([O-])NC(=S)[N]C1CO1 + [H]", "bond_dissociation_enthalpy_kcal_per_mol": 97.7}
{"bond": "C-N", "radicals_formed": "O=[N+]([O-])N[C]=S + [NH]C1CO1", "bond_dissociation_enthalpy_kcal_per_mol": 90.3}
{"bond": "C-N", "radicals_formed": "[NH]C(=S)N[N+](=O)[O-] + [CH]1CO1", "bond_dissociation_enthalpy_kcal_per_mol": 89.2}
{"bond": "N-H", "radicals_formed": "O=[N+]([O-])[N]C(=S)NC1CO1 + [H]", "bond_dissociation_enthalpy_kcal_per_mol": 88.7}
{"bond": "C-N", "radicals_formed": "[NH][N+](=O)[O-] + S=[C]NC1CO1", "bond_dissociation_enthalpy_kcal_per_mol": 88.4}
{"bond": "N-N", "radicals_formed": "O=[N+][O-] + [NH]C(=S)NC1CO1", "bond_dissociation_enthalpy_kcal_per_mol": 37.5}

**N=C(O)CCCO**

{"bond": "C-O", "radicals_formed": "N=[C]CCCO + [OH]", "bond_dissociation_enthalpy_kcal_per_mol": 107.4}
{"bond": "O-H", "radicals_formed": "N=C(O)CCC[O] + [H]", "bond_dissociation_enthalpy_kcal_per_mol": 105.3}
{"bond": "O-H", "radicals_formed": "N=C([O])CCCO + [H]", "bond_dissociation_enthalpy_kcal_per_mol": 100.0}
{"bond": "C-H", "radicals_formed": "N=C(O)C[CH]CO + [H]", "bond_dissociation_enthalpy_kcal_per_mol": 99.7}
{"bond": "N-H", "radicals_formed": "[N]=C(O)CCCO + [H]", "bond_dissociation_enthalpy_kcal_per_mol": 99.2}
{"bond": "C-C", "radicals_formed": "N=[C]O + [CH2]CCO", "bond_dissociation_enthalpy_kcal_per_mol": 96.1}
{"bond": "C-H", "radicals_formed": "N=C(O)CC[CH]O + [H]", "bond_dissociation_enthalpy_kcal_per_mol": 95.2}
{"bond": "C-O", "radicals_formed": "[CH2]CCC(=N)O + [OH]", "bond_dissociation_enthalpy_kcal_per_mol": 95.2}
{"bond": "C-H", "radicals_formed": "N=C(O)[CH]CCO + [H]", "bond_dissociation_enthalpy_kcal_per_mol": 92.6}
{"bond": "C-C", "radicals_formed": "[CH2]CC(=N)O + [CH2]O", "bond_dissociation_enthalpy_kcal_per_mol": 87.0}
{"bond": "C-C", "radicals_formed": "[CH2]C(=N)O + [CH2]CO", "bond_dissociation_enthalpy_kcal_per_mol": 83.9}

**C#Cc1cccc2cc(S)[nH]c12**

{"bond": "C-H", "radicals_formed": "[C]#Cc1cccc2cc(S)[nH]c12 + [H]", "bond_dissociation_enthalpy_kcal_per_mol": 127.0}
{"bond": "C-H", "radicals_formed": "C#Cc1cccc2[c]c(S)[nH]c12 + [H]", "bond_dissociation_enthalpy_kcal_per_mol": 120.5}
{"bond": "C-H", "radicals_formed": "C#Cc1[c]ccc2cc(S)[nH]c12 + [H]", "bond_dissociation_enthalpy_kcal_per_mol": 114.3}
{"bond": "C-H", "radicals_formed": "C#Cc1cc[c]c2cc(S)[nH]c12 + [H]", "bond_dissociation_enthalpy_kcal_per_mol": 113.4}
{"bond": "C-H", "radicals_formed": "C#Cc1c[c]cc2cc(S)[nH]c12 + [H]", "bond_dissociation_enthalpy_kcal_per_mol": 113.3}
{"bond": "C-S", "radicals_formed": "C#Cc1cccc2c[c][nH]c12 + [SH]", "bond_dissociation_enthalpy_kcal_per_mol": 94.7}
{"bond": "N-H", "radicals_formed": "C#Cc1cccc2c1[N]C(S)=C2 + [H]", "bond_dissociation_enthalpy_kcal_per_mol": 91.6}
{"bond": "S-H", "radicals_formed": "C#Cc1cccc2cc([S])[nH]c12 + [H]", "bond_dissociation_enthalpy_kcal_per_mol": 72.6}

**O=C(CO)Cc1cccs1**

{"bond": "C-H", "radicals_formed": "O=C(CO)Cc1cc[c]s1 + [H]", "bond_dissociation_enthalpy_kcal_per_mol": 117.5}
{"bond": "C-H", "radicals_formed": "O=C(CO)Cc1c[c]cs1 + [H]", "bond_dissociation_enthalpy_kcal_per_mol": 115.6}
{"bond": "C-H", "radicals_formed": "O=C(CO)Cc1[c]ccs1 + [H]", "bond_dissociation_enthalpy_kcal_per_mol": 115.1}
{"bond": "O-H", "radicals_formed": "[O]CC(=O)Cc1cccs1 + [H]", "bond_dissociation_enthalpy_kcal_per_mol": 106.8}
{"bond": "C-C", "radicals_formed": "[CH2]C(=O)CO + [c]1cccs1", "bond_dissociation_enthalpy_kcal_per_mol": 100.9}
{"bond": "C-O", "radicals_formed": "[CH2]C(=O)Cc1cccs1 + [OH]", "bond_dissociation_enthalpy_kcal_per_mol": 89.4}
{"bond": "C-C", "radicals_formed": "O=[C]Cc1cccs1 + [CH2]O", "bond_dissociation_enthalpy_kcal_per_mol": 82.6}
{"bond": "C-H", "radicals_formed": "O=C([CH]O)Cc1cccs1 + [H]", "bond_dissociation_enthalpy_kcal_per_mol": 79.9}
{"bond": "C-H", "radicals_formed": "O=C([CH]c1cccs1)CO + [H]", "bond_dissociation_enthalpy_kcal_per_mol": 78.6}
{"bond": "C-C", "radicals_formed": "O=[C]CO + [CH2]c1cccs1", "bond_dissociation_enthalpy_kcal_per_mol": 70.7}

**O=P(O)(O)OP(=O)(O)OCOc1ccccc1**

{"bond": "O-P", "radicals_formed": "O=[P](O)OP(=O)(O)OCOc1ccccc1 + [OH]", "bond_dissociation_enthalpy_kcal_per_mol": 127.6}
{"bond": "O-P", "radicals_formed": "O=[P](OCOc1ccccc1)OP(=O)(O)O + [OH]", "bond_dissociation_enthalpy_kcal_per_mol": 125.3}
{"bond": "O-P", "radicals_formed": "O=[P](O)O + [O]P(=O)(O)OCOc1ccccc1", "bond_dissociation_enthalpy_kcal_per_mol": 122.7}
{"bond": "O-P", "radicals_formed": "[O]P(=O)(O)O + O=[P](O)OCOc1ccccc1", "bond_dissociation_enthalpy_kcal_per_mol": 121.7}
{"bond": "O-H", "radicals_formed": "[O]P(=O)(O)OP(=O)(O)OCOc1ccccc1 + [H]", "bond_dissociation_enthalpy_kcal_per_mol": 120.0}
{"bond": "O-H", "radicals_formed": "[O]P(=O)(OCOc1ccccc1)OP(=O)(O)O + [H]", "bond_dissociation_enthalpy_kcal_per_mol": 119.0}
{"bond": "C-H", "radicals_formed": "O=P(O)(O)OP(=O)(O)OCOc1cc[c]cc1 + [H]", "bond_dissociation_enthalpy_kcal_per_mol": 113.8}
{"bond": "C-H", "radicals_formed": "O=P(O)(O)OP(=O)(O)OCOc1[c]cccc1 + [H]", "bond_dissociation_enthalpy_kcal_per_mol": 113.3}
{"bond": "O-P", "radicals_formed": "O=[P](O)OP(=O)(O)O + [O]COc1ccccc1", "bond_dissociation_enthalpy_kcal_per_mol": 113.3}
{"bond": "C-H", "radicals_formed": "O=P(O)(O)OP(=O)(O)OCOc1c[c]ccc1 + [H]", "bond_dissociation_enthalpy_kcal_per_mol": 112.9}
{"bond": "C-H", "radicals_formed": "O=P(O)(O)OP(=O)(O)O[CH]Oc1ccccc1 + [H]", "bond_dissociation_enthalpy_kcal_per_mol": 98.8}
{"bond": "C-O", "radicals_formed": "[O]COP(=O)(O)OP(=O)(O)O + [c]1ccccc1", "bond_dissociation_enthalpy_kcal_per_mol": 97.9}
{"bond": "C-O", "radicals_formed": "[O]P(=O)(O)OP(=O)(O)O + [CH2]Oc1ccccc1", "bond_dissociation_enthalpy_kcal_per_mol": 97.2}
{"bond": "C-O", "radicals_formed": "[CH2]OP(=O)(O)OP(=O)(O)O + [O]c1ccccc1", "bond_dissociation_enthalpy_kcal_per_mol": 72.4}

**CON1CCOC(C2CC2)C1**

{"bond": "C-H", "radicals_formed": "CON1CCOC(C2[CH]C2)C1 + [H]", "bond_dissociation_enthalpy_kcal_per_mol": 108.9}
{"bond": "C-H", "radicals_formed": "CON1CCOC([C]2CC2)C1 + [H]", "bond_dissociation_enthalpy_kcal_per_mol": 107.6}
{"bond": "C-H", "radicals_formed": "CON1C[CH]OC(C2CC2)C1 + [H]", "bond_dissociation_enthalpy_kcal_per_mol": 98.0}
{"bond": "C-C", "radicals_formed": "CON1C[CH]OCC1 + [CH]1CC1", "bond_dissociation_enthalpy_kcal_per_mol": 97.8}
{"bond": "C-H", "radicals_formed": "CON1[CH]C(C2CC2)OCC1 + [H]", "bond_dissociation_enthalpy_kcal_per_mol": 96.7}
{"bond": "C-H", "radicals_formed": "[CH2]ON1CCOC(C2CC2)C1 + [H]", "bond_dissociation_enthalpy_kcal_per_mol": 96.5}
{"bond": "C-H", "radicals_formed": "CON1[CH]COC(C2CC2)C1 + [H]", "bond_dissociation_enthalpy_kcal_per_mol": 96.1}
{"bond": "C-H", "radicals_formed": "CON1CCO[C](C2CC2)C1 + [H]", "bond_dissociation_enthalpy_kcal_per_mol": 94.3}
{"bond": "N-O", "radicals_formed": "C[O] + C1COC(C2CC2)C[N]1", "bond_dissociation_enthalpy_kcal_per_mol": 54.6}
{"bond": "C-O", "radicals_formed": "[CH3] + [O]N1CCOC(C2CC2)C1", "bond_dissociation_enthalpy_kcal_per_mol": 54.3}